## Computed conformers (isolated molecules, atoms numbered as in the SMILES, hydrogens last, ±0.004 eV)

### NC(=O)c1ncccc1-c1cccs1

| conformer | shape | ΔE (eV) |
| --- | --- | --- |
| 1 | H15-N1-C2-O3 168°; N1-C2-C4-N5 17°; C8-C9-C10-C11 63° | 0.000 |
| 2 | H15-N1-C2-O3 -169°; N1-C2-C4-N5 -16°; C8-C9-C10-C11 -126° | 0.009 |
| 3 | H15-N1-C2-O3 11°; N1-C2-C4-N5 27°; C8-C9-C10-C11 -38° | 0.041 |

### NC(=O)c1ncccc1C(=O)O

| conformer | shape | ΔE (eV) |
| --- | --- | --- |
| 1 | H13-N1-C2-O3 -180°; N1-C2-C4-N5 -1°; C8-C9-C10-O11 2°; C9-C10-O12-H18 -1°; hydrogen bond O12-H···O3 1.52 Å | 0.000 |
| 2 | H13-N1-C2-O3 174°; N1-C2-C4-N5 8°; C8-C9-C10-O11 70°; C9-C10-O12-H18 -178° | 0.158 |

### NCc1cccnc1

| conformer | shape | ΔE (eV) |
| --- | --- | --- |
| 1 | H9-N1-C2-C3 -176°; N1-C2-C3-C4 47° | 0.000 |
| 2 | H9-N1-C2-C3 58°; N1-C2-C3-C4 -81° | 0.020 |
| 3 | H9-N1-C2-C3 66°; N1-C2-C3-C4 -133° | 0.029 |

### NCc1cccnc1C=O

| conformer | shape | ΔE (eV) |
| --- | --- | --- |
| 1 | H11-N1-C2-C3 -69°; N1-C2-C3-C4 -105°; N7-C8-C9-O10 172°; hydrogen bond N1-H···O10 2.26 Å | 0.000 |
| 2 | H11-N1-C2-C3 166°; N1-C2-C3-C4 -101°; N7-C8-C9-O10 170°; hydrogen bond N1-H···O10 2.28 Å | 0.024 |
| 3 | H11-N1-C2-C3 -60°; N1-C2-C3-C4 -1°; N7-C8-C9-O10 -180° | 0.070 |
| 4 | H11-N1-C2-C3 -164°; N1-C2-C3-C4 -106°; N7-C8-C9-O10 -167° | 0.115 |
| 5 | H11-N1-C2-C3 60°; N1-C2-C3-C4 -116°; N7-C8-C9-O10 13° | 0.257 |

### NCc1ncccc1C(=O)O

| conformer | shape | ΔE (eV) |
| --- | --- | --- |
| 1 | H12-N1-C2-C3 -61°; N1-C2-C3-N4 109°; C7-C8-C9-O10 29°; C8-C9-O11-H19 2°; hydrogen bond O11-H···N1 1.72 Å | 0.000 |
| 2 | H12-N1-C2-C3 -65°; N1-C2-C3-N4 -95°; C7-C8-C9-O10 158°; C8-C9-O11-H19 178° | 0.098 |
| 3 | H12-N1-C2-C3 55°; N1-C2-C3-N4 0°; C7-C8-C9-O10 179°; C8-C9-O11-H19 180° | 0.129 |
| 4 | H12-N1-C2-C3 -89°; N1-C2-C3-N4 -107°; C7-C8-C9-O10 177°; C8-C9-O11-H19 179°; hydrogen bond N1-H···O10 2.21 Å | 0.154 |
| 5 | H12-N1-C2-C3 -64°; N1-C2-C3-N4 -13°; C7-C8-C9-O10 14°; C8-C9-O11-H19 179° | 0.165 |

### NCc1ncccc1CC(=O)O

| conformer | shape | ΔE (eV) |
| --- | --- | --- |
| 1 | H13-N1-C2-C3 177°; N1-C2-C3-N4 108°; C7-C8-C9-C10 -75°; C8-C9-C10-O11 105°; C9-C10-O12-H22 2°; hydrogen bond O12-H···N1 1.79 Å | 0.000 |
| 2 | H13-N1-C2-C3 59°; N1-C2-C3-N4 67°; C7-C8-C9-C10 -110°; C8-C9-C10-O11 -5°; C9-C10-O12-H22 179° | 0.141 |
| 3 | H13-N1-C2-C3 65°; N1-C2-C3-N4 77°; C7-C8-C9-C10 -91°; C8-C9-C10-O11 -79°; C9-C10-O12-H22 -177°; hydrogen bond N1-H···O11 2.30 Å | 0.181 |
| 4 | H13-N1-C2-C3 -49°; N1-C2-C3-N4 5°; C7-C8-C9-C10 -102°; C8-C9-C10-O11 -3°; C9-C10-O12-H22 179° | 0.187 |
| 5 | H13-N1-C2-C3 70°; N1-C2-C3-N4 11°; C7-C8-C9-C10 -91°; C8-C9-C10-O11 -94°; C9-C10-O12-H22 -177° | 0.200 |